Calculated positions (Å), relaxed molecules. Atoms in the order of the SMILES, hydrogens last

atom,x (Å),y (Å),z (Å)
C1,2.160,-2.403,-3.618
C2,2.019,-1.582,-2.420
C3,1.909,-0.903,-1.427
C4,1.751,-0.099,-0.222
C5,0.882,-0.679,0.880
C6,-0.014,0.324,0.838
C7,-1.216,0.669,1.555
C8,-2.012,1.769,1.354
C9,-3.126,1.817,2.233
C10,-3.159,0.750,3.086
S11,-1.841,-0.313,2.828
C12,0.687,1.056,-0.288
H13,1.687,-1.924,-4.473
H14,1.694,-3.376,-3.475
H15,3.211,-2.561,-3.856
H16,2.724,0.253,0.125
H17,0.976,-1.581,1.469
H18,-1.795,2.511,0.600
H19,-3.866,2.601,2.233
H20,-3.887,0.534,3.849
H21,0.143,1.089,-1.230
H22,1.073,2.045,-0.044

SMILES: CC#C[C@@H]1C=C(c2cccs2)C1


atom,x (Å),y (Å),z (Å)
C1,-3.053,0.845,0.693
C2,-1.620,0.431,0.783
O3,-1.134,-0.289,1.617
O4,-0.891,0.967,-0.223
C5,0.486,0.669,-0.144
C6,1.263,1.062,-1.419
O7,1.452,2.074,-2.029
N8,1.669,-0.236,-1.586
C9,0.905,-0.782,-0.472
C10,1.720,-1.489,0.580
F11,2.292,-2.593,0.027
F12,2.728,-0.692,1.012
H13,-3.121,1.929,0.741
H14,-3.610,0.396,1.507
H15,-3.464,0.531,-0.264
H16,0.921,1.052,0.775
H17,2.273,-0.670,-2.264
H18,0.070,-1.416,-0.769
H19,1.120,-1.791,1.436

SMILES: CC(=O)O[C@@H]1C(=O)N[C@H]1C(F)F


atom,x (Å),y (Å),z (Å)
C1,-1.250,-0.025,2.429
C2,0.075,-0.066,2.295
C3,0.840,0.824,1.373
C4,1.932,1.546,2.138
F5,2.623,2.406,1.307
S6,1.645,-0.148,0.049
C7,0.235,-0.900,-0.662
C8,-0.009,-0.747,-1.959
O9,-1.017,-1.493,-2.547
C10,-1.516,-0.991,-3.695
F11,-0.584,-0.870,-4.641
F12,-2.055,0.215,-3.521
F13,-2.450,-1.815,-4.124
H14,-1.849,0.676,1.862
H15,-1.767,-0.691,3.106
H16,0.659,-0.787,2.858
H17,0.181,1.555,0.906
H18,2.646,0.835,2.559
H19,1.488,2.135,2.941
H20,-0.390,-1.544,-0.057
H21,0.566,-0.111,-2.617

SMILES: C=C[C@@H](CF)S/C=C/OC(F)(F)F


atom,x (Å),y (Å),z (Å)
C1,1.095,-3.186,-1.921
C2,1.353,-1.719,-1.692
O3,2.465,-1.245,-1.776
C4,0.141,-0.873,-1.363
C5,0.476,0.530,-0.848
C6,-0.763,1.373,-0.821
C7,-1.262,1.932,0.281
C8,-0.651,1.796,1.642
C9,-1.640,1.156,2.623
C10,0.632,1.021,1.598
C11,1.136,0.461,0.498
H12,0.272,-3.323,-2.623
H13,0.795,-3.648,-0.980
H14,1.993,-3.669,-2.294
H15,-0.451,-0.807,-2.281
H16,-0.483,-1.405,-0.640
H17,1.189,0.958,-1.560
H18,-1.275,1.514,-1.766
H19,-2.171,2.518,0.214
H20,-0.429,2.801,2.020
H21,-2.553,1.748,2.694
H22,-1.204,1.083,3.619
H23,-1.904,0.153,2.290
H24,1.166,0.917,2.536
H25,2.072,-0.082,0.549

SMILES: CC(=O)C[C@H]1C=C[C@@H](C)C=C1


atom,x (Å),y (Å),z (Å)
N1,4.372,1.044,-2.897
C2,3.272,0.986,-2.543
C3,1.877,0.953,-2.055
O4,1.003,0.510,-2.755
C5,1.668,1.550,-0.690
C6,0.352,1.108,-0.084
C7,0.379,-0.379,0.217
O8,1.371,-1.046,-0.010
C9,-0.827,-0.974,0.797
C10,-2.019,-0.371,1.128
C11,-2.951,-1.281,1.678
C12,-2.443,-2.551,1.750
S13,-0.848,-2.653,1.158
H14,1.696,2.637,-0.812
H15,2.511,1.275,-0.059
H16,-0.477,1.311,-0.763
H17,0.155,1.652,0.840
H18,-2.214,0.680,0.978
H19,-3.944,-1.014,2.002
H20,-2.935,-3.434,2.123

SMILES: N#CC(=O)CCC(=O)c1cccs1


atom,x (Å),y (Å),z (Å)
C1,-1.487,1.263,2.703
S2,0.151,1.880,2.267
C3,-0.068,2.200,0.495
C4,0.590,1.166,-0.411
C5,0.102,-0.247,-0.192
Br6,-1.919,-0.256,-0.817
N7,0.829,-1.248,-0.807
C8,0.438,-2.594,-0.432
C9,1.066,-1.111,-2.234
H10,-1.751,0.376,2.134
H11,-1.454,1.017,3.762
H12,-2.238,2.033,2.542
H13,-1.136,2.269,0.294
H14,0.373,3.174,0.294
H15,1.666,1.154,-0.216
H16,0.438,1.464,-1.449
H17,-0.037,-0.472,0.860
H18,-0.513,-2.878,-0.895
H19,1.213,-3.291,-0.745
H20,0.331,-2.652,0.649
H21,0.130,-1.186,-2.799
H22,1.736,-1.906,-2.552
H23,1.537,-0.158,-2.452

SMILES: CSCC[C@@H](Br)N(C)C


atom,x (Å),y (Å),z (Å)
C1,2.351,-0.215,1.542
C2,1.564,0.708,0.944
C3,0.223,0.091,0.694
C4,0.422,-1.342,1.102
C5,1.657,-1.506,1.624
C6,-0.624,-2.133,0.476
C7,-1.170,-1.406,-0.518
C8,-0.492,-0.053,-0.671
C9,-1.437,1.068,-0.982
C10,-1.032,2.197,-1.815
O11,-1.874,1.165,-2.338
H12,3.353,-0.043,1.905
H13,1.805,1.749,0.799
H14,-0.495,0.552,1.385
H15,2.108,-2.430,1.954
H16,-0.880,-3.151,0.724
H17,-1.957,-1.733,-1.181
H18,0.245,-0.114,-1.475
H19,-2.229,1.230,-0.255
H20,-0.028,2.211,-2.222
H21,-1.513,3.158,-1.694

SMILES: C1=C[C@@H]2C(=C1)C=C[C@H]2[C@H]1CO1


atom,x (Å),y (Å),z (Å)
C1,1.495,0.731,1.383
C2,0.983,0.820,-0.047
C3,-0.447,0.301,-0.209
C4,-0.952,0.472,-1.646
O5,-0.121,-0.145,-2.599
C6,-0.518,-1.167,0.158
N7,-1.175,-1.478,1.300
O8,-0.016,-2.032,-0.549
H9,0.848,1.281,2.069
H10,2.496,1.149,1.465
H11,1.540,-0.304,1.723
H12,1.632,0.256,-0.716
H13,1.003,1.857,-0.388
H14,-1.111,0.871,0.447
H15,-0.973,1.535,-1.888
H16,-1.978,0.092,-1.716
H17,0.058,-1.035,-2.264
H18,-1.550,-0.768,1.898
H19,-1.217,-2.440,1.582

SMILES: CC[C@@H](CO)C(N)=O